Computed acidities (isolated molecules, 298.15 K, ±0.5 kcal/mol)

C=C(C)CNC(=O)CN:

ion formed           atom  deprotonation enthalpy (kcal/mol)
C=C(C)C[N-]C(=O)CN   N     355.6
C=C(C)CNC(=O)[CH-]N  C     375.6

C=CC=C(F)C(=O)CF:

ion formed            atom  deprotonation enthalpy (kcal/mol)
C=CC=C(F)C(=O)[CH-]F  C     350.1